Relaxed molecules, calculated positions (pm). Atoms in the order of the SMILES, hydrogens last

**O=C(/C=C/[C@H](O)C(F)(F)F)c1ccccc1**

Bonds of each atom but hydrogen, with their lengths:
O1: C2 121.8
C2: O1 121.8, C3 149.0, C11 149.2
C3: C2 149.0, C4 133.3, H17 107.9
C4: C3 133.3, C5 149.2, H18 108.3
C5: C4 149.2, O6 140.3, C7 152.5, H19 109.6
O6: C5 140.3, H20 96.0
C7: C5 152.5, F8 132.7, F9 133.5, F10 134.2
F8: C7 132.7
F9: C7 133.5
F10: C7 134.2
C11: C2 149.2, C12 139.5, C16 139.8
C12: C11 139.5, C13 139.2, H21 108.0
C13: C12 139.2, C14 138.9, H22 108.0
C14: C13 138.9, C15 139.3, H23 108.2
C15: C14 139.3, C16 138.6, H24 108.1
C16: C11 139.8, C15 138.6, H25 108.0

atom x y z
O1 104.0 71.8 -193.7
C2 28.8 56.5 -99.1
C3 7.1 -78.5 -39.9
C4 89.4 -178.4 -71.9
C5 73.7 -317.5 -20.4
O6 -34.4 -324.6 68.7
C7 201.3 -364.4 48.8
F8 235.7 -287.3 151.2
F9 303.3 -367.5 -37.2
F10 184.2 -488.9 95.9
C11 -44.0 172.6 -40.2
C12 -105.6 167.0 84.8
C13 -169.3 279.4 136.5
C14 -172.6 397.2 63.0
C15 -111.5 403.3 -62.0
C16 -47.0 291.8 -113.1
H17 -75.4 -95.7 27.5
H18 171.7 -160.0 -139.8
H19 60.4 -385.4 -105.4
H20 -46.8 -416.3 94.4
H21 -102.6 76.3 143.4
H22 -215.9 274.7 233.8
H23 -222.6 484.4 103.0
H24 -114.0 495.1 -119.0
H25 2.1 294.5 -209.3

**[N-]=[N+]=CC(=O)CCCO**

Bonds of each atom but hydrogen, with their lengths:
N1: N2 112.4
N2: N1 112.4, C3 131.8
C3: N2 131.8, C4 144.4, H10 107.4
C4: C3 144.4, O5 122.6, C6 151.1
O5: C4 122.6
C6: C4 151.1, C7 153.5, H11 109.2, H12 109.1
C7: C6 153.5, C8 152.3, H13 109.2, H14 109.3
C8: C7 152.3, O9 140.9, H15 109.7, H16 108.9
O9: C8 140.9, H17 96.4

atom x y z
N1 -276.6 -198.9 247.4
N2 -220.8 -187.6 150.5
C3 -148.6 -169.3 41.8
C4 -26.4 -94.3 59.2
O5 9.4 -53.8 169.2
C6 52.9 -67.5 -66.6
C7 41.2 77.2 -116.4
C8 115.7 180.5 -32.8
O9 53.9 211.2 90.1
H10 -187.8 -210.0 -49.5
H11 157.3 -90.0 -44.0
H12 20.1 -135.8 -145.1
H13 82.3 80.3 -217.5
H14 -63.9 106.3 -123.4
H15 219.0 146.9 -17.6
H16 119.7 274.1 -88.4
H17 52.5 130.7 143.2

**CO/C(C)=N\CN**

Bonds of each atom but hydrogen, with their lengths:
C1: O2 142.1, H8 108.4, H9 108.9, H10 108.8
O2: C1 142.1, C3 136.5
C3: O2 136.5, C4 149.6, N5 126.7
C4: C3 149.6, H11 109.1, H12 108.9, H13 108.3
N5: C3 126.7, C6 146.2
C6: N5 146.2, N7 144.5, H14 109.1, H15 109.1
N7: C6 144.5, H16 101.1, H17 101.2

atom x y z
C1 63.2 86.4 -216.2
O2 10.9 1.3 -115.1
C3 15.7 42.1 15.1
C4 71.0 177.6 46.0
N5 -27.2 -33.9 106.9
C6 -80.4 -164.1 67.0
N7 -124.6 -243.8 179.1
H8 45.9 34.8 -310.0
H9 170.2 102.3 -203.3
H10 12.0 182.4 -218.2
H11 11.2 256.0 -0.6
H12 173.3 188.2 10.3
H13 68.9 190.7 153.5
H14 -164.4 -150.1 -1.2
H15 -4.1 -220.1 12.7
H16 -47.2 -257.7 242.7
H17 -194.3 -192.1 231.2

**COC(=O)CC#N**

Bonds of each atom but hydrogen, with their lengths:
C1: O2 143.5, H8 108.7, H9 108.4, H10 108.6
O2: C1 143.5, C3 133.1
C3: O2 133.1, O4 120.0, C5 151.8
O4: C3 120.0
C5: C3 151.8, C6 146.0, H11 108.9, H12 108.7
C6: C5 146.0, N7 115.4
N7: C6 115.4

atom x y z
C1 -22.5 -16.0 202.8
O2 -26.0 -40.5 61.4
C3 11.8 62.7 -13.6
O4 45.8 169.9 28.3
C5 2.0 31.1 -161.8
C6 30.3 -108.2 -195.3
N7 53.7 -217.6 -223.8
H8 78.3 10.6 233.5
H9 -53.8 -109.0 248.8
H10 -90.5 64.7 228.4
H11 -99.2 55.3 -194.0
H12 70.5 96.9 -214.6

**C=C/C=C(\OC(C)=O)C(=O)COC**

Bonds of each atom but hydrogen, with their lengths:
C1: C2 133.9, H14 108.2, H15 108.0
C2: C1 133.9, C3 144.7, H16 108.2
C3: C2 144.7, C4 134.2, H17 108.1
C4: C3 134.2, O5 138.4, C9 148.2
O5: C4 138.4, C6 136.6
C6: O5 136.6, C7 149.4, O8 119.9
C7: C6 149.4, H18 108.6, H19 109.0, H20 108.4
O8: C6 119.9
C9: C4 148.2, O10 121.4, C11 152.7
O10: C9 121.4
C11: C9 152.7, O12 140.4, H21 109.4, H22 109.1
O12: C11 140.4, C13 142.0
C13: O12 142.0, H23 109.3, H24 109.4, H25 108.5

atom x y z
C1 -260.7 68.5 -259.8
C2 -148.3 14.0 -211.5
C3 -74.3 73.9 -102.5
C4 37.9 22.3 -50.0
O5 94.6 -91.4 -104.9
C6 107.1 -196.6 -18.7
C7 197.2 -301.1 -76.1
O8 51.8 -200.3 87.6
C9 119.0 85.4 56.8
O10 230.9 44.8 80.7
C11 63.1 205.1 133.4
O12 -71.2 192.7 172.5
C13 -88.4 88.4 267.3
H14 -300.2 160.5 -218.8
H15 -315.4 22.3 -340.6
H16 -109.8 -78.0 -253.4
H17 -112.0 165.6 -59.3
H18 179.4 -312.8 -182.6
H19 299.9 -267.3 -62.5
H20 182.4 -394.7 -23.4
H21 129.1 219.1 219.5
H22 69.7 293.3 69.6
H23 -62.4 -8.9 224.9
H24 -26.6 106.7 355.7
H25 -193.1 88.7 295.7

**O=C(O)/C(=C\[C@H]1CO1)C1CC1**

Bonds of each atom but hydrogen, with their lengths:
O1: C2 120.9
C2: O1 120.9, O3 134.9, C4 148.6
O3: C2 134.9, H12 96.6
C4: C2 148.6, C5 134.3, C9 148.6
C5: C4 134.3, C6 147.1, H13 108.4
C6: C5 147.1, C7 146.9, O8 144.1, H14 107.8
C7: C6 146.9, O8 142.2, H15 108.1, H16 108.4
O8: C6 144.1, C7 142.2
C9: C4 148.6, C10 150.6, C11 150.0, H17 108.1
C10: C9 150.6, C11 150.3, H18 108.0, H19 107.9
C11: C9 150.0, C10 150.3, H20 107.8, H21 107.9

atom x y z
O1 250.2 32.3 85.4
C2 136.3 60.3 114.6
O3 107.8 142.7 217.5
C4 13.6 10.1 47.5
C5 21.9 -55.4 -69.5
C6 141.0 -82.2 -151.6
C7 155.4 -214.4 -213.9
O8 111.0 -103.4 -290.9
C9 -115.8 36.0 115.9
C10 -188.2 165.7 90.9
C11 -245.8 36.1 41.0
H12 193.2 168.1 254.8
H13 -69.9 -93.1 -113.1
H14 230.4 -24.9 -132.9
H15 254.7 -250.2 -237.3
H16 80.2 -290.1 -194.8
H17 -120.1 1.1 218.1
H18 -145.3 232.0 17.2
H19 -234.8 214.3 175.2
H20 -243.9 19.2 -65.5
H21 -332.0 -4.3 91.7